**Reaction enthalpies from bond strengths, computed (gas phase, 298.15 K, bond dissociation enthalpies in kcal/mol, ±0.5 kcal/mol)**

CC(C#N)CS + chloromethane (CCl) -> CC(C)(C#N)CS + hydrogen chloride (Cl): ΔH -9.8 kcal/mol
  broken: C-H in CC(C#N)CS 89.7, C-Cl in chloromethane (CCl) 83.6
  formed: C-C in CC(C)(C#N)CS 80.1, H-Cl in hydrogen chloride (Cl) 103.0